Bond lengths and angles (computed, isolated molecules, atoms numbered as in the SMILES, hydrogens last):

C[C@@H](c1cc(F)ccn1)S(=O)(=O)[C@H]1CCc2cnnnc21:

bond	length (Å)
C1-C2	1.525
C2-C3	1.509
C3:C4	1.395
C4:C5	1.382
C5-F6	1.335
C5:C7	1.381
C7:C8	1.390
C8:N9	1.333
C2-S10	1.802
S10=O11	1.439
S10=O12	1.432
S10-C13	1.804
C13-C14	1.547
C14-C15	1.545
C15-C16	1.498
C16:C17	1.374
C17:N18	1.346
N18:N19	1.313
N19:N20	1.336
N20:C21	1.324
N9:C3	1.335
C21-C13	1.500
C21:C16	1.387

angle	value (degrees)
C1-C2-C3	113.5
C1-C2-S10	106.8
C3-C2-S10	111.2
C2-C3-C4	119.7
C2-C3-N9	116.8
C4-C3-N9	123.5
C3-C4-C5	117.0
C4-C5-F6	119.3
C4-C5-C7	121.2
F6-C5-C7	119.5
C5-C7-C8	116.7
C7-C8-N9	124.1
C8-N9-C3	117.6
C2-S10-O11	107.6

OCc1ccnc(O)c1:

bond	length (Å)
O1-C2	1.415
C2-C3	1.507
C3:C4	1.399
C4:C5	1.381
C5:N6	1.342
N6:C7	1.320
C7-O8	1.349
C7:C9	1.397
C9:C3	1.383

angle	value (degrees)
O1-C2-C3	113.2
C2-C3-C4	120.9
C2-C3-C9	120.6
C4-C3-C9	118.5
C3-C4-C5	118.4
C4-C5-N6	123.7
C5-N6-C7	116.9
N6-C7-O8	117.4
N6-C7-C9	124.4
O8-C7-C9	118.2
C7-C9-C3	118.0

CC(C)(C)[C@@H]1C[C@H]2[C@@H](C(F)(F)F)CC[C@@]2(C)C1:

bond	length (Å)
C1-C2	1.528
C2-C3	1.529
C2-C4	1.529
C2-C5	1.540
C5-C6	1.538
C6-C7	1.548
C7-C8	1.532
C8-C9	1.505
C9-F10	1.341
C9-F11	1.341
C9-F12	1.343
C8-C13	1.525
C13-C14	1.533
C14-C15	1.557
C15-C16	1.521
C15-C17	1.529
C17-C5	1.528
C15-C7	1.560

angle	value (degrees)
C1-C2-C3	108.6
C1-C2-C4	108.9
C1-C2-C5	112.7
C3-C2-C4	108.6
C3-C2-C5	108.9
C4-C2-C5	109.0
C2-C5-C6	115.9
C2-C5-C17	116.8
C6-C5-C17	102.5
C5-C6-C7	106.5
C6-C7-C8	116.8
C6-C7-C15	105.6
C8-C7-C15	103.1
C7-C8-C9	117.3

Nc1ccc(/C=C\C(=O)CS)cc1:

bond	length (Å)
N1-C2	1.390
C2:C3	1.398
C3:C4	1.385
C4:C5	1.399
C5-C6	1.463
C6=C7	1.345
C7-C8	1.484
C8=O9	1.214
C8-C10	1.521
C10-S11	1.805
C5:C12	1.399
C12:C13	1.385
C13:C2	1.397

angle	value (degrees)
N1-C2-C3	120.6
N1-C2-C13	120.6
C3-C2-C13	118.7
C2-C3-C4	120.4
C3-C4-C5	121.3
C4-C5-C6	119.8
C4-C5-C12	117.8
C6-C5-C12	122.4
C5-C6-C7	127.6
C6-C7-C8	126.9
C7-C8-O9	120.7
C7-C8-C10	118.0
O9-C8-C10	120.8
C8-C10-S11	113.4

C=C[C@@H](OC/C=C/Br)C1CCC1:

bond	length (Å)
C1=C2	1.332
C2-C3	1.499
C3-O4	1.423
O4-C5	1.407
C5-C6	1.493
C6=C7	1.326
C7-Br8	1.885
C3-C9	1.509
C9-C10	1.543
C10-C11	1.545
C11-C12	1.545
C12-C9	1.544

angle	value (degrees)
C1-C2-C3	124.0
C2-C3-O4	111.5
C2-C3-C9	111.7
O4-C3-C9	106.4
C3-O4-C5	113.1
O4-C5-C6	110.0
C5-C6-C7	122.9
C6-C7-Br8	122.1
C3-C9-C10	118.2
C3-C9-C12	118.2
C10-C9-C12	88.5
C9-C10-C11	88.2
C10-C11-C12	88.4
C11-C12-C9	88.1